# Computed bond dissociation enthalpies of C#CCNC(=O)OCF (isolated molecules, 298.15 K, ±2 kJ/mol)

bond	radicals formed	bond dissociation enthalpy (kJ/mol)
C-H	[C]#CCNC(=O)OCF + hydrogen atom, [H]	560
C-C	[C]#C + [CH2]NC(=O)OCF	487
C-F	C#CCNC(=O)O[CH2] + fluorine atom, [F]	484
N-H	C#CC[N]C(=O)OCF + hydrogen atom, [H]	459
C-N	C#CC[NH] + O=[C]OCF	428
C-H	C#CCNC(=O)O[CH]F + hydrogen atom, [H]	427
C-O	C#CCNC([O])=O + [CH2]F	399
C-O	C#CCN[C]=O + [O]CF	396
C-N	C#C[CH2] + [NH]C(=O)OCF	350
C-H	C#C[CH]NC(=O)OCF + hydrogen atom, [H]	346